**Calculated vibrations (gas phase, harmonic)**

**C[C@@H](O)c1c(Br)c(Br)nc2nnsc12, C7H5Br2N3OS**

Harmonic vibrations (cm^-1): 44, 76, 96, 121, 138, 164, 191, 232, 243, 258, 286, 331, 343, 358, 372, 449, 514, 552, 554, 600, 629, 673, 692, 703, 785, 838, 867, 928, 1003, 1067, 1088, 1118, 1154, 1224, 1276, 1289, 1336, 1364, 1393, 1407, 1419, 1427, 1492, 1503, 1554, 1580, 3050, 3066, 3134, 3146, 3829
Zero-point energy: 3.221 eV
Entropy at 298.15 K (vibrations below 60 cm^-1 counted as 60): 488.3 J/(mol K)
Rotational constants (GHz): 0.515, 0.292, 0.192

**C[C@@H](O)/C=C/C(=O)CO, C6H10O3**

Harmonic vibrations (cm^-1): 42, 84, 111, 128, 176, 230, 248, 302, 322, 367, 430, 436, 466, 555, 613, 748, 840, 856, 934, 964, 1008, 1023, 1050, 1078, 1097, 1160, 1187, 1256, 1283, 1292, 1310, 1341, 1375, 1400, 1421, 1462, 1492, 1492, 1507, 1692, 1751, 2997, 3003, 3033, 3052, 3136, 3144, 3160, 3181, 3711, 3834
Zero-point energy: 4.264 eV
Entropy at 298.15 K (vibrations below 60 cm^-1 counted as 60): 416.0 J/(mol K)
Rotational constants (GHz): 4.343, 0.644, 0.595

**C#C[C@@H]1CCC[C@@H](N(C)C)N1, C9H16N2**

Harmonic vibrations (cm^-1): 59, 82, 124, 141, 200, 232, 240, 289, 345, 356, 388, 425, 456, 492, 505, 531, 566, 638, 662, 682, 768, 809, 857, 877, 918, 946, 971, 1017, 1067, 1075, 1081, 1091, 1118, 1121, 1153, 1180, 1195, 1234, 1258, 1280, 1302, 1326, 1354, 1359, 1366, 1384, 1394, 1406, 1440, 1471, 1482, 1488, 1493, 1496, 1502, 1508, 1514, 1526, 2175, 2929, 2931, 2939, 2980, 3042, 3046, 3061, 3085, 3087, 3090, 3102, 3112, 3127, 3138, 3463, 3559
Zero-point energy: 6.578 eV
Entropy at 298.15 K (vibrations below 60 cm^-1 counted as 60): 431.8 J/(mol K)
Rotational constants (GHz): 1.780, 0.822, 0.639

**C#C[C@@H]1CCC[C@H](N(C)C)N1, C9H16N2**

Harmonic vibrations (cm^-1): 70, 107, 127, 134, 213, 253, 254, 267, 294, 318, 368, 396, 421, 452, 509, 539, 554, 611, 643, 663, 814, 846, 857, 888, 921, 944, 980, 1034, 1072, 1078, 1097, 1119, 1127, 1150, 1158, 1176, 1196, 1233, 1252, 1293, 1324, 1331, 1342, 1360, 1371, 1384, 1402, 1416, 1440, 1462, 1475, 1483, 1489, 1492, 1501, 1510, 1513, 1528, 2177, 2920, 2924, 2953, 2963, 3022, 3045, 3051, 3071, 3080, 3082, 3098, 3105, 3119, 3141, 3463, 3516
Zero-point energy: 6.570 eV
Entropy at 298.15 K (vibrations below 60 cm^-1 counted as 60): 431.9 J/(mol K)
Rotational constants (GHz): 1.900, 0.696, 0.575

**CSC/C=C/C(C)=O, C6H10OS**

Harmonic vibrations (cm^-1): 41, 68, 94, 143, 150, 162, 204, 269, 327, 370, 510, 542, 572, 707, 755, 800, 856, 889, 979, 996, 1007, 1016, 1048, 1093, 1182, 1251, 1281, 1319, 1328, 1359, 1398, 1465, 1475, 1478, 1488, 1492, 1687, 1737, 3045, 3048, 3055, 3113, 3120, 3133, 3150, 3166, 3167, 3172
Zero-point energy: 4.011 eV
Entropy at 298.15 K (vibrations below 60 cm^-1 counted as 60): 418.0 J/(mol K)
Rotational constants (GHz): 3.627, 0.711, 0.683